Calculated forces (±0.009 eV/Å), one bond to hydrogen stretched or pressed. Atoms in the order of the SMILES, hydrogens last

molecule,bond,relaxed length (Å),length (Å),"force on H, away from its neighbour (eV/Å)",energy above the relaxed shape (eV)
CC(C)/C=C/C=C\C=C/P(C)C,C11–H28,1.090,1.200,-2.585,0.156